Computed bonds broken and formed (gas phase, 298.15 K, bond dissociation enthalpies in kcal/mol, ±0.6 kcal/mol)

COc1ccc(CC(=O)C=CO)cc1 + hydrogen fluoride, F → OC=CF + COc1ccc(CC=O)cc1: ΔH 31.4 kcal/mol
  broken: C-C in COc1ccc(CC(=O)C=CO)cc1 107.9, F-H in hydrogen fluoride, F 136.3
  formed: C-F in OC=CF 123.4, C-H in COc1ccc(CC=O)cc1 89.4